Bond strengths of O=C(O)CC=CC(=O)OO (computed, isolated molecules, 298.15 K, some bonds left out, ±2 kJ/mol)

bond	radicals formed	bond dissociation enthalpy (kJ/mol)
O-O	[O]C(=O)C=CCC(=O)O + [OH] (hydroxyl radical)	194
C-C	O=[C]O + [CH2]C=CC(=O)OO	314
C-O	O=[C]C=CCC(=O)O + [O]O	343
C-H	O=C(O)[CH]C=CC(=O)OO + [H] (hydrogen atom)	344
O-H	[O]OC(=O)C=CCC(=O)O + [H] (hydrogen atom)	407
C-C	[CH2]C(=O)O + [CH]=CC(=O)OO	414
C-O	O=[C]CC=CC(=O)OO + [OH] (hydroxyl radical)	459
C-H	O=C(O)C[C]=CC(=O)OO + [H] (hydrogen atom)	462
O-H	[O]C(=O)CC=CC(=O)OO + [H] (hydrogen atom)	464
C-H	O=C(O)CC=[C]C(=O)OO + [H] (hydrogen atom)	475